## Effects of one substituent, calculated (gas phase, 298.15 K, from a machine-learned potential, ±0.6 kcal/mol)

### Bond dissociation enthalpy

{"substituent": "chloro", "molecule": "O=C(O)N(Cl)c1ccc(F)cc1", "product": "O=[C]O + Fc1ccc([N]Cl)cc1", "bond_dissociation_enthalpy_kcal_per_mol": 69.0}
{"substituent": "trifluoromethyl", "molecule": "O=C(O)N(c1ccc(F)cc1)C(F)(F)F", "product": "O=[C]O + Fc1ccc([N]C(F)(F)F)cc1", "bond_dissociation_enthalpy_kcal_per_mol": 78.3}
{"substituent": "cyclopropyl", "molecule": "O=C(O)N(c1ccc(F)cc1)C1CC1", "product": "O=[C]O + Fc1ccc([N]C2CC2)cc1", "bond_dissociation_enthalpy_kcal_per_mol": 81.5}
{"substituent": "oxiranyl", "molecule": "O=C(O)N(c1ccc(F)cc1)C1CO1", "product": "O=[C]O + Fc1ccc([N]C2CO2)cc1", "bond_dissociation_enthalpy_kcal_per_mol": 84.4}
{"substituent": "2-hydroxyethyl", "molecule": "O=C(O)N(CCO)c1ccc(F)cc1", "product": "O=[C]O + OCC[N]c1ccc(F)cc1", "bond_dissociation_enthalpy_kcal_per_mol": 84.5}
{"substituent": "ethyl", "molecule": "CCN(C(=O)O)c1ccc(F)cc1", "product": "CC[N]c1ccc(F)cc1 + O=[C]O", "bond_dissociation_enthalpy_kcal_per_mol": 84.9}
{"substituent": "tert-butyl", "molecule": "CC(C)(C)N(C(=O)O)c1ccc(F)cc1", "product": "CC(C)(C)[N]c1ccc(F)cc1 + O=[C]O", "bond_dissociation_enthalpy_kcal_per_mol": 85.8}
{"substituent": "H", "molecule": "O=C(O)Nc1ccc(F)cc1", "product": "O=[C]O + [NH]c1ccc(F)cc1", "bond_dissociation_enthalpy_kcal_per_mol": 87.8}

{"substituent": "carbamoyl", "molecule": "CN(C)c1ccc(C(N)=O)cc1", "product": "CN(C)c1c[c]c(C(N)=O)cc1 + [H]", "bond_dissociation_enthalpy_kcal_per_mol": 110.3}
{"substituent": "trimethylsilyl", "molecule": "CN(C)c1ccc([Si](C)(C)C)cc1", "product": "CN(C)c1c[c]c([Si](C)(C)C)cc1 + [H]", "bond_dissociation_enthalpy_kcal_per_mol": 110.3}
{"substituent": "dimethylamino", "molecule": "CN(C)c1ccc(N(C)C)cc1", "product": "CN(C)c1[c]cc(N(C)C)cc1 + [H]", "bond_dissociation_enthalpy_kcal_per_mol": 110.8}
{"substituent": "tert-butyl", "molecule": "CN(C)c1ccc(C(C)(C)C)cc1", "product": "CN(C)c1c[c]c(C(C)(C)C)cc1 + [H]", "bond_dissociation_enthalpy_kcal_per_mol": 110.9}
{"substituent": "isopropenyl", "molecule": "C=C(C)c1ccc(N(C)C)cc1", "product": "C=C(C)c1[c]cc(N(C)C)cc1 + [H]", "bond_dissociation_enthalpy_kcal_per_mol": 111.2}
{"substituent": "cyclopropyl", "molecule": "CN(C)c1ccc(C2CC2)cc1", "product": "CN(C)c1c[c]c(C2CC2)cc1 + [H]", "bond_dissociation_enthalpy_kcal_per_mol": 111.6}
{"substituent": "aminomethyl", "molecule": "CN(C)c1ccc(CN)cc1", "product": "CN(C)c1c[c]c(CN)cc1 + [H]", "bond_dissociation_enthalpy_kcal_per_mol": 111.9}
{"substituent": "methyl", "molecule": "Cc1ccc(N(C)C)cc1", "product": "Cc1[c]cc(N(C)C)cc1 + [H]", "bond_dissociation_enthalpy_kcal_per_mol": 111.9}
{"substituent": "isopropyl", "molecule": "CC(C)c1ccc(N(C)C)cc1", "product": "CC(C)c1[c]cc(N(C)C)cc1 + [H]", "bond_dissociation_enthalpy_kcal_per_mol": 112.0}
{"substituent": "fluoromethyl", "molecule": "CN(C)c1ccc(CF)cc1", "product": "CN(C)c1c[c]c(CF)cc1 + [H]", "bond_dissociation_enthalpy_kcal_per_mol": 112.1}
{"substituent": "H", "molecule": "dimethylaminobenzene (CN(C)c1ccccc1)", "product": "CN(C)c1c[c]ccc1 + [H]", "bond_dissociation_enthalpy_kcal_per_mol": 112.1}
{"substituent": "benzyl", "molecule": "CN(C)c1ccc(Cc2ccccc2)cc1", "product": "CN(C)c1c[c]c(Cc2ccccc2)cc1 + [H]", "bond_dissociation_enthalpy_kcal_per_mol": 112.1}
{"substituent": "methylthio", "molecule": "CSc1ccc(N(C)C)cc1", "product": "CSc1[c]cc(N(C)C)cc1 + [H]", "bond_dissociation_enthalpy_kcal_per_mol": 112.1}
{"substituent": "hydroxymethyl", "molecule": "CN(C)c1ccc(CO)cc1", "product": "CN(C)c1c[c]c(CO)cc1 + [H]", "bond_dissociation_enthalpy_kcal_per_mol": 112.2}
{"substituent": "hydroxy", "molecule": "CN(C)c1ccc(O)cc1", "product": "CN(C)c1c[c]c(O)cc1 + [H]", "bond_dissociation_enthalpy_kcal_per_mol": 112.8}
{"substituent": "propynyl", "molecule": "CC#Cc1ccc(N(C)C)cc1", "product": "CC#Cc1[c]cc(N(C)C)cc1 + [H]", "bond_dissociation_enthalpy_kcal_per_mol": 113.2}
{"substituent": "ethynyl", "molecule": "C#Cc1ccc(N(C)C)cc1", "product": "C#Cc1[c]cc(N(C)C)cc1 + [H]", "bond_dissociation_enthalpy_kcal_per_mol": 113.4}
{"substituent": "methylsulfonyl", "molecule": "CN(C)c1ccc(S(C)(=O)=O)cc1", "product": "CN(C)c1c[c]c(S(C)(=O)=O)cc1 + [H]", "bond_dissociation_enthalpy_kcal_per_mol": 114.0}
{"substituent": "phenoxy", "molecule": "CN(C)c1ccc(Oc2ccccc2)cc1", "product": "CN(C)c1c[c]c(Oc2ccccc2)cc1 + [H]", "bond_dissociation_enthalpy_kcal_per_mol": 114.3}
{"substituent": "nitro", "molecule": "CN(C)c1ccc([N+](=O)[O-])cc1", "product": "CN(C)c1c[c]c([N+](=O)[O-])cc1 + [H]", "bond_dissociation_enthalpy_kcal_per_mol": 115.1}

### Proton affinity

{"substituent": "cyano", "molecule": "Cc1ccnc(C#N)c1", "product": "Cc1cc[nH+]c(C#N)c1", "proton_affinity_kcal_per_mol": 212.8}
{"substituent": "nitro", "molecule": "Cc1ccnc([N+](=O)[O-])c1", "product": "Cc1cc[nH+]c([N+](=O)[O-])c1", "proton_affinity_kcal_per_mol": 213.0}
{"substituent": "fluoro", "molecule": "Cc1ccnc(F)c1", "product": "Cc1cc[nH+]c(F)c1", "proton_affinity_kcal_per_mol": 215.8}
{"substituent": "trifluoromethyl", "molecule": "Cc1ccnc(C(F)(F)F)c1", "product": "Cc1cc[nH+]c(C(F)(F)F)c1", "proton_affinity_kcal_per_mol": 216.2}
{"substituent": "methylsulfonyl", "molecule": "Cc1ccnc(S(C)(=O)=O)c1", "product": "Cc1cc[nH+]c(S(C)(=O)=O)c1", "proton_affinity_kcal_per_mol": 218.8}
{"substituent": "chloro", "molecule": "Cc1ccnc(Cl)c1", "product": "Cc1cc[nH+]c(Cl)c1", "proton_affinity_kcal_per_mol": 219.8}
{"substituent": "bromo", "molecule": "Cc1ccnc(Br)c1", "product": "Cc1cc[nH+]c(Br)c1", "proton_affinity_kcal_per_mol": 220.6}
{"substituent": "formyl", "molecule": "Cc1ccnc(C=O)c1", "product": "Cc1cc[nH+]c(C=O)c1", "proton_affinity_kcal_per_mol": 221.8}
{"substituent": "carboxy", "molecule": "Cc1ccnc(C(=O)O)c1", "product": "Cc1cc[nH+]c(C(=O)O)c1", "proton_affinity_kcal_per_mol": 222.0}
{"substituent": "hydroxy", "molecule": "Cc1ccnc(O)c1", "product": "Cc1cc[nH+]c(O)c1", "proton_affinity_kcal_per_mol": 222.3}
{"substituent": "carbamoyl", "molecule": "Cc1ccnc(C(N)=O)c1", "product": "Cc1cc[nH+]c(C(N)=O)c1", "proton_affinity_kcal_per_mol": 223.5}
{"substituent": "mercapto", "molecule": "Cc1ccnc(S)c1", "product": "Cc1cc[nH+]c(S)c1", "proton_affinity_kcal_per_mol": 223.7}
{"substituent": "acetyl", "molecule": "CC(=O)c1cc(C)ccn1", "product": "CC(=O)c1cc(C)cc[nH+]1", "proton_affinity_kcal_per_mol": 225.9}
{"substituent": "H", "molecule": "Cc1ccncc1", "product": "Cc1cc[nH+]cc1", "proton_affinity_kcal_per_mol": 226.5}
{"substituent": "ethynyl", "molecule": "C#Cc1cc(C)ccn1", "product": "C#Cc1cc(C)cc[nH+]1", "proton_affinity_kcal_per_mol": 226.6}
{"substituent": "methoxy", "molecule": "COc1cc(C)ccn1", "product": "COc1cc(C)cc[nH+]1", "proton_affinity_kcal_per_mol": 226.9}
{"substituent": "methylthio", "molecule": "CSc1cc(C)ccn1", "product": "CSc1cc(C)cc[nH+]1", "proton_affinity_kcal_per_mol": 227.6}
{"substituent": "acetoxy", "molecule": "CC(=O)Oc1cc(C)ccn1", "product": "CC(=O)Oc1cc(C)cc[nH+]1", "proton_affinity_kcal_per_mol": 228.6}
{"substituent": "vinyl", "molecule": "C=Cc1cc(C)ccn1", "product": "C=Cc1cc(C)cc[nH+]1", "proton_affinity_kcal_per_mol": 228.9}
{"substituent": "methoxycarbonyl", "molecule": "COC(=O)c1cc(C)ccn1", "product": "COC(=O)c1cc(C)cc[nH+]1", "proton_affinity_kcal_per_mol": 229.3}
{"substituent": "amino", "molecule": "Cc1ccnc(N)c1", "product": "Cc1cc[nH+]c(N)c1", "proton_affinity_kcal_per_mol": 230.4}
{"substituent": "hydroxymethyl", "molecule": "Cc1ccnc(CO)c1", "product": "Cc1cc[nH+]c(CO)c1", "proton_affinity_kcal_per_mol": 231.0}
{"substituent": "ethyl", "molecule": "CCc1cc(C)ccn1", "product": "CCc1cc(C)cc[nH+]1", "proton_affinity_kcal_per_mol": 231.1}
{"substituent": "isopropyl", "molecule": "Cc1ccnc(C(C)C)c1", "product": "Cc1cc[nH+]c(C(C)C)c1", "proton_affinity_kcal_per_mol": 231.7}
{"substituent": "phenyl", "molecule": "Cc1ccnc(-c2ccccc2)c1", "product": "Cc1cc[nH+]c(-c2ccccc2)c1", "proton_affinity_kcal_per_mol": 232.1}
{"substituent": "cyclopropyl", "molecule": "Cc1ccnc(C2CC2)c1", "product": "Cc1cc[nH+]c(C2CC2)c1", "proton_affinity_kcal_per_mol": 232.8}
{"substituent": "tert-butyl", "molecule": "Cc1ccnc(C(C)(C)C)c1", "product": "Cc1cc[nH+]c(C(C)(C)C)c1", "proton_affinity_kcal_per_mol": 232.9}
{"substituent": "benzyl", "molecule": "Cc1ccnc(Cc2ccccc2)c1", "product": "Cc1cc[nH+]c(Cc2ccccc2)c1", "proton_affinity_kcal_per_mol": 235.2}
{"substituent": "dimethylamino", "molecule": "Cc1ccnc(N(C)C)c1", "product": "Cc1cc[nH+]c(N(C)C)c1", "proton_affinity_kcal_per_mol": 236.1}
{"substituent": "aminomethyl", "molecule": "Cc1ccnc(CN)c1", "product": "Cc1cc[nH+]c(CN)c1", "proton_affinity_kcal_per_mol": 237.3}